Bond lengths and angles, computed (gas phase, atoms numbered as in the SMILES, hydrogens last):

N[C@@]1(B(O)O)CO[C@H](C(F)F)C1

bond    length (Å)
N1-C2   1.465
C2-B3   1.580
B3-O4   1.364
B3-O5   1.365
C2-C6   1.520
C6-O7   1.435
O7-C8   1.419
C8-C9   1.513
C9-F10  1.361
C9-F11  1.358
C8-C12  1.537
C12-C2  1.552

angle      value (degrees)
N1-C2-B3   110.0
N1-C2-C6   108.3
N1-C2-C12  113.6
B3-C2-C6   115.1
B3-C2-C12  110.2
C6-C2-C12  99.3
C2-B3-O4   118.4
C2-B3-O5   117.0
O4-B3-O5   124.5
C2-C6-O7   104.4
C6-O7-C8   107.8
O7-C8-C9   108.7
O7-C8-C12  107.2
C9-C8-C12  113.2

N[C@@]1(Br)CNCC[C@]1(Cl)OC(F)(F)F

bond     length (Å)
N1-C2    1.417
C2-Br3   1.998
C2-C4    1.537
C4-N5    1.449
N5-C6    1.455
C6-C7    1.533
C7-C8    1.526
C8-Cl9   1.800
C8-O10   1.414
O10-C11  1.353
C11-F12  1.337
C11-F13  1.319
C11-F14  1.327
C8-C2    1.545

angle       value (degrees)
N1-C2-Br3   111.9
N1-C2-C4    109.7
N1-C2-C8    109.7
Br3-C2-C4   106.4
Br3-C2-C8   109.5
C4-C2-C8    109.5
C2-C4-N5    112.6
C4-N5-C6    111.0
N5-C6-C7    113.5
C6-C7-C8    111.5
C7-C8-Cl9   109.2
C7-C8-O10   113.8
C7-C8-C2    109.5
Cl9-C8-O10  109.6

N[C@@]1(Br)N[C@@](Cl)(Sc2cnc(CNC=O)s2)N[C@@H]1[N+](=O)[O-]

bond     length (Å)
N1-C2    1.407
C2-Br3   2.059
C2-N4    1.412
N4-C5    1.422
C5-Cl6   1.822
C5-S7    1.839
S7-C8    1.739
C8:C9    1.367
C9:N10   1.368
N10:C11  1.307
C11-C12  1.498
C12-N13  1.440
N13-C14  1.349
C14=O15  1.215
C11:S16  1.717
C5-N17   1.432
N17-C18  1.433
C18-N19  1.498
N19=O20  1.219
N19-O21  1.215
C18-C2   1.537
S16:C8   1.728

angle       value (degrees)
N1-C2-Br3   110.4
N1-C2-N4    114.4
N1-C2-C18   113.0
Br3-C2-N4   109.9
Br3-C2-C18  109.0
N4-C2-C18   99.5
C2-N4-C5    111.4
N4-C5-Cl6   114.5
N4-C5-S7    111.2
N4-C5-N17   104.4
Cl6-C5-S7   101.4
Cl6-C5-N17  111.5
S7-C5-N17   114.2
C5-S7-C8    98.5

N[C@@]1(Br)N[C@@](Cl)(Sc2cnc(CNC=O)s2)N[C@H]1[N+](=O)[O-]

bond     length (Å)
N1-C2    1.419
C2-Br3   1.994
C2-N4    1.430
N4-C5    1.399
C5-Cl6   1.873
C5-S7    1.825
S7-C8    1.739
C8:C9    1.370
C9:N10   1.365
N10:C11  1.304
C11-C12  1.502
C12-N13  1.449
N13-C14  1.352
C14=O15  1.217
C11:S16  1.720
C5-N17   1.424
N17-C18  1.426
C18-N19  1.524
N19=O20  1.217
N19-O21  1.217
C18-C2   1.562
S16:C8   1.720

angle       value (degrees)
N1-C2-Br3   105.4
N1-C2-N4    116.7
N1-C2-C18   114.3
Br3-C2-N4   111.6
Br3-C2-C18  107.2
N4-C2-C18   101.4
C2-N4-C5    111.8
N4-C5-Cl6   114.2
N4-C5-S7    114.9
N4-C5-N17   102.9
Cl6-C5-S7   100.2
Cl6-C5-N17  109.8
S7-C5-N17   115.3
C5-S7-C8    99.8

N[C@@]1(Br)Sc2ccccc2[C@H]1S

bond     length (Å)
N1-C2    1.401
C2-Br3   2.012
C2-S4    1.822
S4-C5    1.764
C5:C6    1.386
C6:C7    1.394
C7:C8    1.390
C8:C9    1.395
C9:C10   1.385
C10-C11  1.509
C11-S12  1.809
C11-C2   1.537
C10:C5   1.398

angle       value (degrees)
N1-C2-Br3   113.4
N1-C2-S4    110.7
N1-C2-C11   112.2
Br3-C2-S4   106.9
Br3-C2-C11  108.6
S4-C2-C11   104.6
C2-S4-C5    89.3
S4-C5-C6    126.0
S4-C5-C10   112.7
C6-C5-C10   121.2
C5-C6-C7    118.5
C6-C7-C8    120.7
C7-C8-C9    120.4
C8-C9-C10   119.3

N[C@@]1(C#C[C@H](CO)Oc2nnn(CCO)n2)CC[C@@H](F)S1

bond     length (Å)
N1-C2    1.445
C2-C3    1.462
C3#C4    1.206
C4-C5    1.457
C5-C6    1.531
C6-O7    1.402
C5-O8    1.459
O8-C9    1.331
C9:N10   1.346
N10:N11  1.315
N11:N12  1.315
N12-C13  1.449
C13-C14  1.525
C14-O15  1.413
N12:N16  1.326
C2-C17   1.534
C17-C18  1.517
C18-C19  1.516
C19-F20  1.393
C19-S21  1.800
S21-C2   1.874
N16:C9   1.325

angle       value (degrees)
N1-C2-C3    109.8
N1-C2-C17   111.0
N1-C2-S21   114.5
C3-C2-C17   109.8
C3-C2-S21   107.8
C17-C2-S21  103.7
C2-C3-C4    173.9
C3-C4-C5    170.5
C4-C5-C6    112.1
C4-C5-O8    110.3
C6-C5-O8    112.0
C5-C6-O7    115.4
C5-O8-C9    116.1
O8-C9-N10   124.7